Geometry of O=C[C@@H]1CC[C@@H](c2ccc(F)cc2)CC1, C13H15FO, calculated (isolated molecules, Å, at the energy minimum)

30
O=C[C@@H]1CC[C@@H](c2ccc(F)cc2)CC1 C13H15FO
O 3.918 2.574 1.560
C 3.188 1.796 2.124
C 2.204 0.887 1.439
C 2.223 1.032 -0.074
C 1.195 0.111 -0.722
C -0.212 0.367 -0.175
C -1.249 -0.507 -0.834
C -2.294 0.058 -1.562
C -3.261 -0.731 -2.177
C -3.166 -2.103 -2.051
F -4.093 -2.878 -2.641
C -2.146 -2.707 -1.338
C -1.191 -1.899 -0.733
C -0.219 0.212 1.349
C 0.802 1.135 2.004
H 3.198 1.724 3.229
H 2.493 -0.136 1.716
H 3.223 0.827 -0.456
H 2.003 2.071 -0.329
H 1.467 -0.932 -0.530
H 1.196 0.242 -1.805
H -0.469 1.407 -0.401
H -2.354 1.135 -1.653
H -4.072 -0.298 -2.744
H -2.110 -3.783 -1.264
H -0.391 -2.367 -0.175
H 0.015 -0.826 1.604
H -1.218 0.417 1.736
H 0.799 0.996 3.088
H 0.524 2.176 1.813

Rotational constants (GHz): 2.309, 0.223, 0.222